Reaction enthalpies from bond strengths, calculated (isolated molecules, 298.15 K, bond dissociation enthalpies in kJ/mol, from a machine-learned potential, ±1.8 kJ/mol)

NCC1CCCC1 + [H][H] → CN + C1CCCC1; broken C-C in NCC1CCCC1 329, H-H in [H][H] 435; formed C-H in CN 388, C-H in C1CCCC1 402; ΔH 764 - 790 = -26 kJ/mol